Calculated reaction thermochemistry (gas phase, 298.15 K, from a machine-learned potential, ±2 kJ/mol)

{"reaction": "CS(=O)C(CO)CO + ClCl → CS(=O)C(CO)C(O)Cl + Cl", "type": "chlorination of a saturated carbon", "reaction_enthalpy_kj_per_mol": -138}
{"reaction": "CS(=O)C(CO)CO + ClCl → O=S(CCl)C(CO)CO + Cl", "type": "chlorination of a saturated carbon", "reaction_enthalpy_kj_per_mol": -100}
{"reaction": "CS(=O)C(CO)CO → CS(=O)C(C=O)CO + [H][H]", "type": "loss of hydrogen from the alcohol", "reaction_enthalpy_kj_per_mol": 84}
{"reaction": "CS(=O)C(CO)CO + C → CC(CO)S(C)=O + CO", "type": "exchange of groups with methane", "reaction_enthalpy_kj_per_mol": 23}
{"reaction": "CS(=O)C(CO)CO → C=C(CO)S(C)=O + O", "type": "loss of water", "reaction_enthalpy_kj_per_mol": 42}
{"reaction": "CS(=O)C(CO)CO + C → CCO + CS(=O)CCO", "type": "exchange of groups with methane", "reaction_enthalpy_kj_per_mol": 19}
{"reaction": "N#CCC(CO)CO + ClCl → N#CCC(CO)C(O)Cl + Cl", "type": "chlorination of a saturated carbon", "reaction_enthalpy_kj_per_mol": -142}
{"reaction": "N#CCC(CO)CO → C=C(CO)CC#N + O", "type": "loss of water", "reaction_enthalpy_kj_per_mol": 41}
{"reaction": "N#CCC(CO)CO + C → CC#N + CC(CO)CO", "type": "exchange of groups with methane", "reaction_enthalpy_kj_per_mol": 11}
{"reaction": "N#CCC(CO)CO + C → C#N + CCC(CO)CO", "type": "exchange of groups with methane", "reaction_enthalpy_kj_per_mol": 48}
{"reaction": "N#CCC(CO)CO + ClCl → N#CC(Cl)C(CO)CO + Cl", "type": "chlorination of a saturated carbon", "reaction_enthalpy_kj_per_mol": -97}
{"reaction": "N#CCC(CO)CO + O → NC(=O)CC(CO)CO", "type": "addition of water to the C≡N bond", "reaction_enthalpy_kj_per_mol": -69}
{"reaction": "N#CCC(CO)CO → N#CCC(C=O)CO + [H][H]", "type": "loss of hydrogen from the alcohol", "reaction_enthalpy_kj_per_mol": 80}